**Calculated electron affinities of radicals (isolated molecules, 298.15 K, from a machine-learned potential, ±0.5 kcal/mol)**

radical	anion	electron affinity (kcal/mol)
COc1cc([O])on1	COc1cc([O-])on1	62.9